Proton affinities (computed, gas phase, 298.15 K, from a machine-learned potential, ±2 kJ/mol)

C=CC(CO)SC=CC=O:

ion formed: atom, proton affinity (kJ/mol)
- C=CC(CO)SC=CC=[OH+]: O, 898.2
- C=CC(C[OH2+])SC=CC=O: O, 852.8
- C=CC(CO)[SH+]C=CC=O: S, 811.4

C=CC(CO)SC=CO:

- C=CC(CO)[SH+]C=CO: S, 859.4
- C=CC(C[OH2+])SC=CO: O, 824.1

C=CC(Cc1ccccc1)SC=CCO:

- C=CC(Cc1ccccc1)[SH+]C=CCO: S, 863.3
- C=CC(Cc1ccccc1)SC=CC[OH2+]: O, 856.4

C=CC(Cc1ccccc1)SC=CP(C)C:

- C=CC(Cc1ccccc1)SC=C[PH+](C)C: P, 992.8
- C=CC(Cc1ccccc1)[SH+]C=CP(C)C: S, 889.4

C=CC(Cl)SC=CS(C)(=O)=O:

- C=CC(Cl)SC=CS(C)(=O)=[OH+]: O, 837.4
- C=CC(Cl)[SH+]C=CS(C)(=O)=O: S, 803.4

C=CC(N)SC=CC#CC:

- C=CC([NH3+])SC=CC#CC: N, 925.6

C=CC(N)SC=CC(=O)O:

- C=CC([NH3+])SC=CC(=O)O: N, 924.6
- C=CC(N)SC=CC(O)=[OH+]: O, 873.2